Conformers (computed, isolated molecules, atoms numbered as in the SMILES, hydrogens last, machine-learned potential, ±0.004 eV)

**Fc1c(COc2cnc3nnncc3n2)ccc2ccccc12**

| conformer | shape | relative energy (eV) |
| --- | --- | --- |
| 1 | C2-C3-C4-O5 -126°; C3-C4-O5-C6 72°; C4-O5-C6-C7 -176° | 0.000 |
| 2 | C2-C3-C4-O5 125°; C3-C4-O5-C6 -71°; C4-O5-C6-C7 175° | 0.000 |
| 3 | C2-C3-C4-O5 73°; C3-C4-O5-C6 78°; C4-O5-C6-C7 -175° | 0.007 |
| 4 | C2-C3-C4-O5 74°; C3-C4-O5-C6 79°; C4-O5-C6-C7 -176° | 0.007 |
| 5 | C2-C3-C4-O5 81°; C3-C4-O5-C6 -177°; C4-O5-C6-C7 179° | 0.026 |

**Fc1cc(CCCc2ccncc2)ncn1**

| conformer | shape | relative energy (eV) |
| --- | --- | --- |
| 1 | C3-C4-C5-C6 124°; C4-C5-C6-C7 -60°; C5-C6-C7-C8 -58°; C6-C7-C8-C9 115° | 0.000 |
| 2 | C3-C4-C5-C6 124°; C4-C5-C6-C7 -82°; C5-C6-C7-C8 56°; C6-C7-C8-C9 60° | 0.016 |
| 3 | C3-C4-C5-C6 84°; C4-C5-C6-C7 68°; C5-C6-C7-C8 68°; C6-C7-C8-C9 83° | 0.021 |
| 4 | C3-C4-C5-C6 -107°; C4-C5-C6-C7 -178°; C5-C6-C7-C8 -64°; C6-C7-C8-C9 105° | 0.030 |
| 5 | C3-C4-C5-C6 -115°; C4-C5-C6-C7 62°; C5-C6-C7-C8 179°; C6-C7-C8-C9 88° | 0.037 |

**Fc1cc(Cc2cccc3c2CCC3)cc2cccc(Cl)c12**

| conformer | shape | relative energy (eV) |
| --- | --- | --- |
| 1 | C3-C4-C5-C6 -47°; C4-C5-C6-C7 115° | 0.000 |
| 2 | C3-C4-C5-C6 -164°; C4-C5-C6-C7 -106° | 0.004 |
| 3 | C3-C4-C5-C6 154°; C4-C5-C6-C7 110° | 0.005 |
| 4 | C3-C4-C5-C6 -43°; C4-C5-C6-C7 111° | 0.009 |

**Fc1cc(Nc2cnc[nH]2)c2c(c1S)CCSC2**

| conformer | shape | relative energy (eV) |
| --- | --- | --- |
| 1 | C3-C4-N5-C6 -5°; C4-N5-C6-C7 -92°; C12-C13-S14-H24 -179° | 0.000 |
| 2 | C3-C4-N5-C6 118°; C4-N5-C6-C7 -32°; C12-C13-S14-H24 180° | 0.039 |
| 3 | C3-C4-N5-C6 -89°; C4-N5-C6-C7 133°; C12-C13-S14-H24 -175° | 0.050 |
| 4 | C3-C4-N5-C6 -1°; C4-N5-C6-C7 -95°; C12-C13-S14-H24 -179° | 0.063 |

**Fc1cc(O[C@@H]2CN[C@H]3CCCC[C@@H]32)ncc1/C=C\S**

| conformer | shape | relative energy (eV) |
| --- | --- | --- |
| 1 | C3-C4-O5-C6 -180°; C4-O5-C6-C7 -74°; C16-C17-C18-C19 31°; C18-C19-S20-H39 167°; N8 on C9 equatorial; C6 on C14 equatorial | 0.000 |
| 2 | C3-C4-O5-C6 180°; C4-O5-C6-C7 -75°; C16-C17-C18-C19 -26°; C18-C19-S20-H39 -169°; N8 on C9 equatorial; C6 on C14 equatorial | 0.001 |
| 3 | C3-C4-O5-C6 -179°; C4-O5-C6-C7 -157°; C16-C17-C18-C19 -31°; C18-C19-S20-H39 -165°; N8 on C9 equatorial; C6 on C14 equatorial | 0.013 |
| 4 | C3-C4-O5-C6 179°; C4-O5-C6-C7 -75°; C16-C17-C18-C19 -46°; C18-C19-S20-H39 -8°; N8 on C9 equatorial; C6 on C14 equatorial | 0.015 |
| 5 | C3-C4-O5-C6 177°; C4-O5-C6-C7 -73°; C16-C17-C18-C19 122°; C18-C19-S20-H39 -5°; N8 on C9 equatorial; C6 on C14 equatorial | 0.064 |

**Fc1cc(O[C@@H]2CN[C@H]3CCCC[C@H]32)ncc1/C=C/S**

| conformer | shape | relative energy (eV) |
| --- | --- | --- |
| 1 | C3-C4-O5-C6 -179°; C4-O5-C6-C7 -148°; C16-C17-C18-C19 -28°; C18-C19-S20-H39 152°; N8 on C9 equatorial; C6 on C14 axial | 0.000 |
| 2 | C3-C4-O5-C6 -177°; C4-O5-C6-C7 -173°; C16-C17-C18-C19 -180°; C18-C19-S20-H39 1° | 0.000 |
| 3 | C3-C4-O5-C6 177°; C4-O5-C6-C7 -80°; C16-C17-C18-C19 178°; C18-C19-S20-H39 -1° | 0.023 |
| 4 | C3-C4-O5-C6 -177°; C4-O5-C6-C7 -77°; C16-C17-C18-C19 30°; C18-C19-S20-H39 -151° | 0.063 |
| 5 | C3-C4-O5-C6 -178°; C4-O5-C6-C7 -75°; C16-C17-C18-C19 -178°; C18-C19-S20-H39 0° | 0.075 |